## Computed bond dissociation enthalpies (gas phase, 298.15 K, some bonds left out, ±2 kJ/mol)

### CC(=O)ON=Cc1cccs1

bond	radicals formed	bond dissociation enthalpy (kJ/mol)
C-C	[CH]=NOC(C)=O + [c]1cccs1	493.3
C-H	CC(=O)ON=Cc1cc[c]s1 + [H]	491.6
C-H	CC(=O)ON=Cc1c[c]cs1 + [H]	485.8
C-H	CC(=O)ON=Cc1[c]ccs1 + [H]	484.9
C-H	CC(=O)ON=[C]c1cccs1 + [H]	437.6
C-H	[CH2]C(=O)ON=Cc1cccs1 + [H]	414.0
C-C	[CH3] + O=[C]ON=Cc1cccs1	388.5
C-O	C[C]=O + [O]N=Cc1cccs1	303.9
N-O	CC([O])=O + [N]=Cc1cccs1	219.4

### CC(C)C=NOC(=O)CC(=O)O

bond	radicals formed	bond dissociation enthalpy (kJ/mol)
O-H	CC(C)C=NOC(=O)CC([O])=O + [H]	459.8
C-O	CC(C)C=NOC(=O)C[C]=O + [OH]	457.1
C-H	[CH2]C(C)C=NOC(=O)CC(=O)O + [H]	427.8
C-C	C[CH]C + [CH]=NOC(=O)CC(=O)O	406.1
C-H	CC(C)C=NOC(=O)[CH]C(=O)O + [H]	389.3
C-C	[CH2]C(=O)ON=CC(C)C + O=[C]O	364.6
C-C	CC(C)C=NO[C]=O + [CH2]C(=O)O	356.2
C-H	C[C](C)C=NOC(=O)CC(=O)O + [H]	343.9
C-C	[CH3] + C[CH]C=NOC(=O)CC(=O)O	313.9
C-O	CC(C)C=N[O] + O=[C]CC(=O)O	311.1
N-O	CC(C)C=[N] + [O]C(=O)CC(=O)O	222.3

### CC(C)C=NOC(=O)CCC(=O)O

bond	radicals formed	bond dissociation enthalpy (kJ/mol)
O-H	CC(C)C=NOC(=O)CCC([O])=O + [H]	461.6
C-O	CC(C)C=NOC(=O)CC[C]=O + [OH]	461.1
C-H	CC(C)[C]=NOC(=O)CCC(=O)O + [H]	432.8
C-H	[CH2]C(C)C=NOC(=O)CCC(=O)O + [H]	427.6
C-C	C[CH]C + [CH]=NOC(=O)CCC(=O)O	401.6
C-H	CC(C)C=NOC(=O)[CH]CC(=O)O + [H]	400.2
C-H	CC(C)C=NOC(=O)C[CH]C(=O)O + [H]	399.7
C-C	[CH2]CC(=O)ON=CC(C)C + O=[C]O	392.9
C-C	CC(C)C=NO[C]=O + [CH2]CC(=O)O	384.7
C-C	[CH2]C(=O)ON=CC(C)C + [CH2]C(=O)O	349.9
C-H	C[C](C)C=NOC(=O)CCC(=O)O + [H]	346.0
C-C	[CH3] + C[CH]C=NOC(=O)CCC(=O)O	314.0
C-O	CC(C)C=N[O] + O=[C]CCC(=O)O	310.5
N-O	CC(C)C=[N] + [O]C(=O)CCC(=O)O	216.6

### CC(C)CC(=O)ON=COc1ccccc1

bond	radicals formed	bond dissociation enthalpy (kJ/mol)
C-H	CC(C)CC(=O)ON=COc1[c]cccc1 + [H]	476.3
C-H	CC(C)CC(=O)ON=COc1cc[c]cc1 + [H]	475.1
C-H	CC(C)CC(=O)ON=COc1c[c]ccc1 + [H]	472.9
C-H	CC(C)CC(=O)ON=[C]Oc1ccccc1 + [H]	451.2
C-H	[CH2]C(C)CC(=O)ON=COc1ccccc1 + [H]	426.9
C-H	C[C](C)CC(=O)ON=COc1ccccc1 + [H]	409.4
C-H	CC(C)[CH]C(=O)ON=COc1ccccc1 + [H]	405.0
C-C	[CH2]C(C)C + O=[C]ON=COc1ccccc1	388.9
C-C	[CH3] + C[CH]CC(=O)ON=COc1ccccc1	374.5
C-C	C[CH]C + [CH2]C(=O)ON=COc1ccccc1	359.6
C-O	CC(C)CC(=O)ON=C[O] + [c]1ccccc1	335.4
C-O	CC(C)C[C]=O + [O]N=COc1ccccc1	325.2
C-O	[CH]=NOC(=O)CC(C)C + [O]c1ccccc1	318.6
N-O	CC(C)CC([O])=O + [N]=COc1ccccc1	220.9

### CC(C)CC(=O)ON=CS(C)(=O)=O

bond	radicals formed	bond dissociation enthalpy (kJ/mol)
C-H	[CH2]S(=O)(=O)C=NOC(=O)CC(C)C + [H]	440.3
C-H	CC(C)CC(=O)ON=[C]S(C)(=O)=O + [H]	439.4
C-H	[CH2]C(C)CC(=O)ON=CS(C)(=O)=O + [H]	426.8
C-H	C[C](C)CC(=O)ON=CS(C)(=O)=O + [H]	406.9
C-H	CC(C)[CH]C(=O)ON=CS(C)(=O)=O + [H]	394.2
C-C	[CH2]C(C)C + CS(=O)(=O)C=NO[C]=O	393.5
C-C	[CH3] + C[CH]CC(=O)ON=CS(C)(=O)=O	374.1
C-C	C[CH]C + [CH2]C(=O)ON=CS(C)(=O)=O	355.9
C-S	CC(C)CC(=O)ON=C[S](=O)=O + [CH3]	312.7
C-O	CC(C)C[C]=O + CS(=O)(=O)C=N[O]	303.2
C-S	[CH]=NOC(=O)CC(C)C + C[S](=O)=O	294.0
N-O	CC(C)CC([O])=O + CS(=O)(=O)C=[N]	203.9

### CC(C)CC(=O)ON=Cc1ccncc1

bond	radicals formed	bond dissociation enthalpy (kJ/mol)
C-H	CC(C)CC(=O)ON=Cc1[c]cncc1 + [H]	475.0
C-C	[CH]=NOC(=O)CC(C)C + [c]1ccncc1	463.1
C-H	CC(C)CC(=O)ON=Cc1c[c]ncc1 + [H]	449.6
C-H	CC(C)CC(=O)ON=[C]c1ccncc1 + [H]	433.4
C-H	[CH2]C(C)CC(=O)ON=Cc1ccncc1 + [H]	426.4
C-H	C[C](C)CC(=O)ON=Cc1ccncc1 + [H]	407.0
C-H	CC(C)[CH]C(=O)ON=Cc1ccncc1 + [H]	394.3
C-C	[CH2]C(C)C + O=[C]ON=Cc1ccncc1	388.1
C-C	[CH3] + C[CH]CC(=O)ON=Cc1ccncc1	373.6
C-C	C[CH]C + [CH2]C(=O)ON=Cc1ccncc1	355.1
C-O	CC(C)C[C]=O + [O]N=Cc1ccncc1	300.0
N-O	CC(C)CC([O])=O + [N]=Cc1ccncc1	218.2

### CC=NOC(=O)CCl

bond	radicals formed	bond dissociation enthalpy (kJ/mol)
C-C	[CH3] + [CH]=NOC(=O)CCl	414.1
C-H	CC=NOC(=O)[CH]Cl + [H]	384.7
C-H	[CH2]C=NOC(=O)CCl + [H]	373.6
C-C	CC=NO[C]=O + [CH2]Cl	356.4
C-Cl	[CH2]C(=O)ON=CC + [Cl]	319.8
C-O	CC=N[O] + O=[C]CCl	300.5
N-O	CC=[N] + [O]C(=O)CCl	216.3

### CC=NOC(=O)CO

bond	radicals formed	bond dissociation enthalpy (kJ/mol)
O-H	CC=NOC(=O)C[O] + [H]	461.9
C-C	[CH3] + [CH]=NOC(=O)CO	416.4
C-O	[CH2]C(=O)ON=CC + [OH]	383.4
C-H	[CH2]C=NOC(=O)CO + [H]	374.7
C-C	CC=NO[C]=O + [CH2]O	372.3
C-H	CC=NOC(=O)[CH]O + [H]	353.9
C-O	CC=N[O] + O=[C]CO	316.1
N-O	CC=[N] + [O]C(=O)CO	228.7